Torsional energies (calculated, gas phase, the rest relaxed at each angle, atoms numbered as in the SMILES, hydrogens last, ±0.4 kJ/mol)

[SiH3]C/C=C/c1ccc(Cl)cc1:

C3-C4-C5-C6 angle (degrees)  energy (kJ/mol)
0                            0
15                           0
30                           1
45                           4
60                           8
75                           13
90                           15
105                          13
120                          8
135                          3
150                          1
165                          0
180                          0
195                          0
210                          1
225                          3
240                          8
255                          13
270                          15
285                          13
300                          8
315                          4
330                          1
345                          0

Cl/C=C/c1ccncc1:

C2-C3-C4-C5 angle (degrees)  energy (kJ/mol)
0                            0
15                           0
30                           1
45                           3
60                           7
75                           12
90                           13
105                          12
120                          7
135                          3
150                          1
165                          0
180                          0
195                          0
210                          1
225                          3
240                          7
255                          12
270                          13
285                          12
300                          7
315                          3
330                          1
345                          0

COC(=O)C=O:

C1-O2-C3-O4 angle (degrees)  energy (kJ/mol)
0                            0
15                           3
30                           12
45                           25
60                           38
75                           47
90                           50
105                          48
120                          44
135                          38
150                          32
165                          28
180                          28
195                          28
210                          32
225                          38
240                          44
255                          48
270                          50
285                          47
300                          38
315                          25
330                          12
345                          3